Conformers of Clc1c[nH]cc1C[C@H]1NC[C@@H]2OCCC[C@H]12 (calculated, gas phase, atoms numbered as in the SMILES, hydrogens last, machine-learned potential, ±0.1 kcal/mol):

conformer	shape	energy above the lowest (kcal/mol)
1	C5-C6-C7-C8 76°; C6-C7-C8-N9 -61°; C10 on C11 equatorial; C8 on C16 axial	0.00
2	C5-C6-C7-C8 -97°; C6-C7-C8-N9 68°; C10 on C11 equatorial; C8 on C16 axial	0.87
3	C5-C6-C7-C8 87°; C6-C7-C8-N9 -55°; C10 on C11 equatorial; C8 on C16 axial	1.28